**Computed conformers (gas phase, atoms numbered as in the SMILES, hydrogens last, from a machine-learned potential, ±0.4 kJ/mol)**

**C#CCC[C@H](N=O)[N+](=O)[O-]**

conformer: shape | ΔE (kJ/mol)
- 1: C2-C3-C4-C5 58°; C3-C4-C5-N6 179°; C4-C5-N6-O7 72°; C4-C5-N8-O9 -151° | 0.0
- 2: C2-C3-C4-C5 -62°; C3-C4-C5-N6 -77°; C4-C5-N6-O7 92°; C4-C5-N8-O9 -173° | 4.0
- 3: C2-C3-C4-C5 178°; C3-C4-C5-N6 178°; C4-C5-N6-O7 73°; C4-C5-N8-O9 51° | 4.6

16
C#CCC[C@H](N=O)[N+](=O)[O-] conformer 1, 0.0 kJ/mol
C -0.53 -2.83 -0.26
C 0.03 -1.95 0.34
C 0.69 -0.84 1.03
C 0.97 0.34 0.09
C -0.29 0.87 -0.57
N 0.06 2.04 -1.46
O 0.63 1.67 -2.45
N -1.26 1.43 0.42
O -2.44 1.37 0.11
O -0.80 1.95 1.43
H -1.02 -3.63 -0.76
H 1.64 -1.18 1.44
H 0.08 -0.51 1.86
H 1.45 1.14 0.64
H 1.62 0.02 -0.73
H -0.83 0.12 -1.15

16
C#CCC[C@H](N=O)[N+](=O)[O-] conformer 2, 4.0 kJ/mol
C -1.68 2.39 -0.43
C -0.94 1.57 -0.92
C -0.05 0.55 -1.47
C -0.07 -0.73 -0.63
C 0.43 -0.49 0.78
N 1.93 -0.38 0.76
O 2.29 0.76 0.62
N 0.17 -1.65 1.69
O 0.43 -1.45 2.86
O -0.22 -2.70 1.21
H -2.33 3.12 -0.02
H 0.96 0.95 -1.55
H -0.37 0.30 -2.48
H 0.55 -1.50 -1.10
H -1.08 -1.13 -0.57
H -0.00 0.39 1.25

16
C#CCC[C@H](N=O)[N+](=O)[O-] conformer 3, 4.6 kJ/mol
C 3.02 0.31 -1.77
C 1.98 -0.11 -1.32
C 0.72 -0.58 -0.76
C 0.00 0.54 -0.01
C -1.33 0.09 0.54
N -1.98 1.21 1.32
O -2.38 2.07 0.58
N -1.16 -1.02 1.53
O -0.35 -0.84 2.42
O -1.85 -2.02 1.37
H 3.94 0.67 -2.16
H 0.92 -1.41 -0.09
H 0.08 -0.95 -1.56
H 0.62 0.90 0.81
H -0.20 1.38 -0.68
H -2.03 -0.26 -0.21

**C#CCC[C@H](N=O)c1ccc(C)cc1**

- 1: C2-C3-C4-C5 60°; C3-C4-C5-N6 178°; C4-C5-N6-O7 113°; C4-C5-C8-C9 -115° | 0.0
- 2: C2-C3-C4-C5 60°; C3-C4-C5-N6 178°; C4-C5-N6-O7 113°; C4-C5-C8-C9 -116° | 0.1
- 3: C2-C3-C4-C5 -63°; C3-C4-C5-N6 -67°; C4-C5-N6-O7 126°; C4-C5-C8-C9 -123° | 3.1
- 4: C2-C3-C4-C5 179°; C3-C4-C5-N6 180°; C4-C5-N6-O7 115°; C4-C5-C8-C9 -123° | 3.1
- 5: C2-C3-C4-C5 -63°; C3-C4-C5-N6 -67°; C4-C5-N6-O7 126°; C4-C5-C8-C9 -122° | 3.1

**C#CCC[C@H](N=O)c1ccc(N)cc1**

- 1: C2-C3-C4-C5 60°; C3-C4-C5-N6 178°; C4-C5-N6-O7 114°; C4-C5-C8-C9 -117°; C10-C11-N12-H23 -26° | 0.0
- 2: C2-C3-C4-C5 59°; C3-C4-C5-N6 -176°; C4-C5-N6-O7 -13°; C4-C5-C8-C9 64°; C10-C11-N12-H23 -157° | 1.0
- 3: C2-C3-C4-C5 178°; C3-C4-C5-N6 -180°; C4-C5-N6-O7 115°; C4-C5-C8-C9 -124°; C10-C11-N12-H23 -26° | 2.8
- 4: C2-C3-C4-C5 -63°; C3-C4-C5-N6 -66°; C4-C5-N6-O7 127°; C4-C5-C8-C9 -126°; C10-C11-N12-H23 -26° | 3.0
- 5: C2-C3-C4-C5 -179°; C3-C4-C5-N6 -66°; C4-C5-N6-O7 122°; C4-C5-C8-C9 57°; C10-C11-N12-H23 157° | 4.2